# Electron affinities of radicals (calculated, gas phase, 298.15 K, ±0.02 eV)

radical	anion	electron affinity (eV)
[CH2]S(=O)(=O)C1CC(F)CCC1=O	[CH2-]S(=O)(=O)C1CC(F)CCC1=O	2.728
CS(=O)(=O)[C]1CC(F)CCC1=O	CS(=O)(=O)[C-]1CC(F)CCC1=O	3.084
CS(=O)(=O)C1CC(F)C[CH]C1=O	CS(=O)(=O)C1CC(F)C[CH-]C1=O	2.558
CC(C)[CH]C(=O)NCC=O	CC(C)[CH-]C(=O)NCC=O	1.761
CC(C)CC(=O)[N]CC=O	CC(C)CC(=O)[N-]CC=O	3.150
CC(C)CC(=O)N[CH]C=O	CC(C)CC(=O)N[CH-]C=O	1.897
[C]#CCCCCC	[C-]#CCCCCC	2.878
[CH2]C(=O)NC(O)(c1nnc[nH]1)C1CCCc2ccccc21	[CH2-]C(=O)NC(O)(c1nnc[nH]1)C1CCCc2ccccc21	2.374
CC(=O)[N]C(O)(c1nnc[nH]1)C1CCCc2ccccc21	CC(=O)[N-]C(O)(c1nnc[nH]1)C1CCCc2ccccc21	3.917
CC(=O)NC([O])(c1nnc[nH]1)C1CCCc2ccccc21	CC(=O)NC([O-])(c1nnc[nH]1)C1CCCc2ccccc21	3.329
CC(=O)NC(O)(C1=NN=C[N]1)C1CCCc2ccccc21	CC(=O)NC(O)(c1nnc[n-]1)C1CCCc2ccccc21	3.980